Geometry (computed, isolated molecules, Å, at the energy minimum):

O=C(O)C1=NNCC1, C4H6N2O2:

14
O=C(O)C1=NNCC1 C4H6N2O2
O 0.450 -0.350 2.808
C 1.046 -0.217 1.774
O 2.384 -0.141 1.720
C 0.361 -0.117 0.467
N 1.048 0.020 -0.611
N 0.191 -0.015 -1.688
C -1.168 0.300 -1.211
C -1.115 -0.231 0.224
H 2.634 -0.049 0.789
H 0.550 0.550 -2.442
H -1.912 -0.189 -1.832
H -1.342 1.379 -1.215
H -1.708 0.338 0.932
H -1.418 -1.278 0.284

Rotational constants (GHz): 4.745, 1.554, 1.198

N#CC/C=C(/O)COC(F)(F)F, C6H6F3NO2:

18
N#CC/C=C(/O)COC(F)(F)F C6H6F3NO2
N 0.770 2.636 1.891
C 1.112 1.533 1.951
C 1.497 0.118 1.969
C 1.838 -0.410 0.597
C 0.980 -0.434 -0.424
O 1.385 -0.867 -1.644
C -0.419 0.095 -0.355
O -1.221 -0.772 -1.179
C -2.462 -0.324 -1.435
F -3.159 -0.112 -0.318
F -2.455 0.825 -2.115
F -3.085 -1.234 -2.158
H 0.679 -0.442 2.427
H 2.354 0.010 2.629
H 2.847 -0.753 0.421
H 0.604 -1.073 -2.167
H -0.805 0.091 0.662
H -0.460 1.111 -0.751

Rotational constants (GHz): 1.480, 0.508, 0.428

COc1ccc(Cc2ccccc2)cn1, C13H13NO:

28
COc1ccc(Cc2ccccc2)cn1 C13H13NO
C 4.009 0.189 3.233
O 2.712 -0.401 3.212
C 1.874 0.047 2.259
C 0.590 -0.520 2.239
C -0.291 -0.079 1.280
C 0.106 0.910 0.367
C -0.837 1.439 -0.682
C -1.479 0.345 -1.499
C -2.851 0.116 -1.439
C -3.435 -0.911 -2.176
C -2.648 -1.721 -2.984
C -1.275 -1.499 -3.052
C -0.697 -0.476 -2.313
C 1.399 1.383 0.483
N 2.282 0.968 1.411
H 4.521 -0.277 4.068
H 4.538 -0.006 2.303
H 3.940 1.265 3.377
H 0.330 -1.278 2.962
H -1.288 -0.498 1.222
H -0.288 2.117 -1.338
H -1.622 2.031 -0.206
H -3.468 0.746 -0.811
H -4.502 -1.076 -2.117
H -3.098 -2.519 -3.557
H -0.657 -2.123 -3.682
H 0.373 -0.313 -2.359
H 1.763 2.141 -0.200

Rotational constants (GHz): 1.760, 0.264, 0.261

F[C@@H]1[C@@H](S)CCCCC[C@@H]1C(F)(F)F, C9H14F4S:

28
F[C@@H]1[C@@H](S)CCCCC[C@@H]1C(F)(F)F C9H14F4S
F 1.289 -2.174 -0.211
C 0.392 -1.262 -0.766
C 1.186 -0.028 -1.171
S 2.234 -0.422 -2.610
C 0.315 1.182 -1.543
C 0.232 2.259 -0.460
C -0.440 1.917 0.871
C 0.261 0.843 1.715
C -0.335 -0.565 1.620
C -0.744 -1.025 0.221
C -1.619 -2.263 0.325
F -1.987 -2.713 -0.883
F -1.025 -3.273 0.961
F -2.751 -1.988 0.991
H -0.009 -1.725 -1.669
H 1.854 0.234 -0.354
H 2.835 -1.490 -2.074
H -0.682 0.848 -1.841
H 0.740 1.653 -2.431
H 1.251 2.599 -0.250
H -0.291 3.115 -0.891
H -0.470 2.843 1.448
H -1.487 1.644 0.708
H 1.324 0.828 1.475
H 0.208 1.129 2.767
H 0.358 -1.291 2.042
H -1.234 -0.591 2.237
H -1.405 -0.283 -0.229

Rotational constants (GHz): 0.765, 0.471, 0.357

CCCC(=O)OCC(C)(C)C, C9H18O2:

29
CCCC(=O)OCC(C)(C)C C9H18O2
C 1.879 3.621 -1.073
C 2.793 2.405 -1.007
C 2.202 1.277 -0.177
C 1.007 0.632 -0.832
O 0.704 0.740 -1.993
O 0.320 -0.118 0.045
C -0.811 -0.815 -0.504
C -1.482 -1.612 0.602
C -0.511 -2.641 1.174
C -2.678 -2.325 -0.025
C -1.963 -0.675 1.707
H 1.683 4.013 -0.074
H 0.926 3.364 -1.532
H 2.330 4.418 -1.661
H 3.752 2.688 -0.572
H 2.990 2.037 -2.013
H 1.906 1.622 0.815
H 2.933 0.481 -0.020
H -1.497 -0.086 -0.935
H -0.465 -1.469 -1.305
H -0.158 -3.317 0.393
H -1.002 -3.238 1.942
H 0.355 -2.154 1.621
H -2.361 -3.002 -0.819
H -3.203 -2.913 0.729
H -3.386 -1.610 -0.447
H -2.656 0.069 1.311
H -1.126 -0.152 2.167
H -2.481 -1.241 2.482

Rotational constants (GHz): 2.522, 0.454, 0.447